# Proton affinities, computed (gas phase, 298.15 K, ±0.019 eV)

## CN(C)c1cccs1

{"ion_formed": "C[NH+](C)c1cccs1", "atom": "N", "proton_affinity_ev": 9.515}

## OCCCCl

{"ion_formed": "[OH2+]CCCCl", "atom": "O", "proton_affinity_ev": 8.335}

## NC1C=COC=C1

{"ion_formed": "[NH3+]C1C=COC=C1", "atom": "N", "proton_affinity_ev": 9.586}
{"ion_formed": "NC1C=C[OH+]C=C1", "atom": "O", "proton_affinity_ev": 7.650}

## CSc1ccnc(F)c1

{"ion_formed": "CSc1cc[nH+]c(F)c1", "atom": "N", "proton_affinity_ev": 9.490}
{"ion_formed": "C[SH+]c1ccnc(F)c1", "atom": "S", "proton_affinity_ev": 8.104}

## CSCBr

{"ion_formed": "C[SH+]CBr", "atom": "S", "proton_affinity_ev": 8.241}

## CC(C)(C)CC(=O)Cl

{"ion_formed": "CC(C)(C)CC(=[OH+])Cl", "atom": "O", "proton_affinity_ev": 7.936}

## NC=CCC(N)=O

{"ion_formed": "NC(=O)CC=C[NH3+]", "atom": "N", "proton_affinity_ev": 9.693}